Geometry, calculated (gas phase, Å, at the energy minimum)

21
C9H10O2
O -0.4310 -1.9487 -2.9591
H 0.3438 3.4308 1.4850
H 0.4015 -2.9510 -1.4449
C 0.8776 1.5251 0.5216
H 3.1231 2.2175 1.9275
H 0.8664 -0.5107 -1.1495
C -2.6992 -3.3295 -0.7533
H -3.6143 -3.7680 -0.4403
C -1.6560 -2.8437 -1.1098
H 0.7783 1.8236 -0.5274
H -1.1939 -1.3892 -3.1280
C 2.3079 2.9255 2.0025
C 1.1501 2.7172 1.3801
O -1.1460 1.2372 1.7612
C -0.4030 0.8050 0.9031
C -0.0452 -0.9801 -0.8002
H -1.6749 -0.9163 0.5329
C -0.7607 -0.4464 0.1924
H 1.7120 0.8227 0.5636
H 2.4693 3.8061 2.6065
C -0.4060 -2.2272 -1.5641
SMILES: C#C[C@@H](O)/C=C/C(=O)CC=C

21
C9H10O2
H -1.6451 1.7732 -0.5118
H 1.1069 -0.2487 1.1231
H 0.8168 -3.1928 -0.9801
H 1.0154 2.1217 0.7978
H 1.3889 -3.1489 2.0309
C -0.6993 3.6241 -0.3639
C -0.7346 4.7889 -0.0610
O -0.2780 2.0333 -2.0308
H -0.7036 -2.0857 1.4611
C 0.6491 -2.9655 0.0662
C 0.3872 0.1637 0.4281
C -0.4995 -0.8055 -0.2484
O -1.1048 -0.5436 -1.2757
C -0.5931 -2.1817 0.3803
H 2.4165 -3.9167 0.7003
H -0.4877 1.1099 -2.2236
C -0.6481 2.1937 -0.6734
H -1.4738 -2.6691 -0.0347
H -0.7721 5.8209 0.1846
C 1.5330 -3.3620 0.9795
C 0.3262 1.4907 0.2513
SMILES: C#C[C@@H](O)/C=C\C(=O)CC=C

21
C8H10O3
O -0.9696 -2.9571 -2.5631
C -0.2728 -1.1988 -0.2462
H -1.2753 -3.1806 -1.6789
H -0.8905 1.6640 4.7065
C -0.3106 -0.0250 0.6541
C 0.0464 1.2075 0.2852
C 0.3050 -2.3739 -2.3916
O -0.6556 -2.2796 0.1702
H -0.4337 -0.3634 -2.1979
C 0.2337 -1.0432 -1.6629
H 1.2186 -0.5700 -1.6384
C 0.0325 2.4255 1.1714
C -0.6356 1.8775 3.6978
H 1.9268 2.5446 1.5814
H 0.9738 -3.0507 -1.8537
C -0.3540 2.1302 2.5541
O 1.2906 3.0850 1.1054
H 0.7120 -2.2202 -3.3888
H -0.6763 3.1445 0.7569
H 0.3983 1.4110 -0.7190
H -0.6636 -0.2273 1.6574
SMILES: C#C[C@@H](O)/C=C/C(=O)CCO

21
C8H10O3
H 2.0199 -2.4255 -0.9799
C -2.0100 4.0495 -1.4544
H -2.4976 1.3582 0.4081
O 2.6482 -2.4136 0.9945
H 0.9743 1.8575 0.6784
O 0.3550 2.5820 0.5237
C 1.7131 -2.7886 0.0045
O 1.2073 -0.0832 0.1622
H 0.0056 -2.6403 1.3097
H 1.7122 -3.8760 -0.0246
C 0.3163 -2.2886 0.3218
C 0.2158 -0.7844 0.3212
C -1.1289 -0.2132 0.5353
H -0.0146 1.5803 -1.2389
C -1.3388 3.1684 -0.9824
H 2.7364 -1.4586 0.9316
H -0.4133 -2.6833 -0.3909
H -2.5872 4.8388 -1.8677
H -1.8693 -0.8787 0.9607
C -0.5610 2.0616 -0.4227
C -1.4830 1.0378 0.2095
SMILES: C#C[C@@H](O)/C=C\C(=O)CCO

14
C6H5FO2
C -1.4094 0.4142 0.1755
O 0.9707 1.6957 -0.5465
H -1.4656 1.3286 -0.3947
H -0.2121 -1.0172 1.1404
C -0.2437 -0.1051 0.5592
C 1.9604 -0.4725 -0.4009
F -2.5717 -1.3251 1.2439
C 1.0859 0.5237 0.2316
H 1.5453 0.8389 1.1715
H 0.8954 1.4355 -1.4681
O -3.7747 0.1805 0.1819
C 2.6498 -1.2890 -0.9566
C -2.6995 -0.2033 0.5004
H 3.2692 -2.0050 -1.4377
SMILES: C#C[C@@H](O)/C=C/C(=O)F

14
C6H5FO2
C 0.3713 0.7186 0.2873
O -0.0924 -1.6065 0.7853
F -2.9534 2.0128 0.2664
C 2.7834 -1.3940 -1.0445
O -2.4513 -0.1164 0.0995
H -1.0475 -1.4896 0.8401
C -0.7074 1.4827 0.4974
H -0.6107 2.4982 0.8489
H 1.3458 1.1383 0.4985
C -2.0720 1.0003 0.2658
C 1.6752 -1.1122 -0.6678
H 3.7560 -1.6617 -1.3749
H -0.3372 -0.7598 -1.0792
C 0.3403 -0.7105 -0.2227
SMILES: C#C[C@@H](O)/C=C\C(=O)F